Deprotonation enthalpies (computed, gas phase, 298.15 K, ±1.8 kJ/mol)

NCCNCC=O:

| ion formed | atom | deprotonation enthalpy (kJ/mol) |
| --- | --- | --- |
| NCCN[CH-]C=O | C | 1481.8 |
| NCC[N-]CC=O | N | 1561.1 |
| [NH-]CCNCC=O | N | 1607.5 |

CC(=O)NCNC(C)=O:

| ion formed | atom | deprotonation enthalpy (kJ/mol) |
| --- | --- | --- |
| CC(=O)[N-]CNC(C)=O | N | 1468.0 |
| [CH2-]C(=O)NCNC(C)=O | C | 1536.6 |

O=C=CB(O)O:

| ion formed | atom | deprotonation enthalpy (kJ/mol) |
| --- | --- | --- |
| O=C=CB([O-])O | O | 1474.2 |